**Computed bond dissociation enthalpy by substituent (isolated molecules, 298.15 K, from a machine-learned potential, ±0.6 kcal/mol)**

substituent: molecule | product | bond dissociation enthalpy (kcal/mol)
- 4-aminophenyl: CC(=O)CNC(=O)Nc1ccc(N)cc1 | CC(=O)C[N]C(=O)Nc1ccc(N)cc1 + [H] | 101.6
- 4-methoxyphenyl: COc1ccc(NC(=O)NCC(C)=O)cc1 | COc1ccc(NC(=O)[N]CC(C)=O)cc1 + [H] | 101.9
- ethyl: CCNC(=O)NCC(C)=O | CCNC(=O)[N]CC(C)=O + [H] | 103.1
- 4-(trifluoromethyl)phenyl: CC(=O)CNC(=O)Nc1ccc(C(F)(F)F)cc1 | CC(=O)C[N]C(=O)Nc1ccc(C(F)(F)F)cc1 + [H] | 103.7
- propargyl: C#CCNC(=O)NCC(C)=O | C#CCNC(=O)[N]CC(C)=O + [H] | 104.6
- hydroxy: CC(=O)CNC(=O)NO | CC(=O)C[N]C(=O)NO + [H] | 105.0
- H: CC(=O)CNC(N)=O | CC(=O)C[N]C(N)=O + [H] | 105.4
- chloromethyl: CC(=O)CNC(=O)NCCl | CC(=O)C[N]C(=O)NCCl + [H] | 105.7
- cyanomethyl: CC(=O)CNC(=O)NCC#N | CC(=O)C[N]C(=O)NCC#N + [H] | 105.9
- propynyl: CC#CNC(=O)NCC(C)=O | CC#CNC(=O)[N]CC(C)=O + [H] | 107.7
- methoxycarbonyl: COC(=O)NC(=O)NCC(C)=O | COC(=O)NC(=O)[N]CC(C)=O + [H] | 111.5

- dimethylphosphoryl: C#CCc1cccc(P(C)(C)=O)c1 | C#CCc1[c]c(P(C)(C)=O)ccc1 + [H] | 111.7
- diazomethyl: C#CCc1cccc(C=[N+]=[N-])c1 | C#CCc1[c]c(C=[N+]=[N-])ccc1 + [H] | 112.5
- 2-hydroxyethyl: C#CCc1cccc(CCO)c1 | C#CCc1[c]c(CCO)ccc1 + [H] | 113.3
- peroxycarboxy: C#CCc1cccc(C(=O)OO)c1 | C#CCc1[c]c(C(=O)OO)ccc1 + [H] | 113.7
- dimethoxyphosphoryloxy: C#CCc1cccc(OP(=O)(OC)OC)c1 | C#CCc1[c]c(OP(=O)(OC)OC)ccc1 + [H] | 114.7
- methylsulfonyloxy: C#CCc1cccc(OS(C)(=O)=O)c1 | C#CCc1[c]c(OS(C)(=O)=O)ccc1 + [H] | 115.1